## Enthalpies of isomers (computed, gas phase, 298.15 K)

### C13H15F3O (±1.1 kJ/mol)

{"isomer": "CC(C)CO/C=C\\c1ccc(C(F)(F)F)cc1", "enthalpy_above_the_lowest_of_these_kj_per_mol": 0.1}
{"isomer": "CC(C)CO/C=C/c1ccc(C(F)(F)F)cc1", "enthalpy_above_the_lowest_of_these_kj_per_mol": 0.0}

### C16H12N4S (±4 kJ/mol)

{"isomer": "c1ccc(CNc2ccc3c(c2)nnc2cscc23)nc1", "enthalpy_above_the_lowest_of_these_kj_per_mol": 95.9}
{"isomer": "C(#Cc1ccc(SCc2cn[nH]n2)nc1)c1ccccc1", "enthalpy_above_the_lowest_of_these_kj_per_mol": 222.9}
{"isomer": "c1cc(NCc2ccc3cscc3c2)c2ncncc2n1", "enthalpy_above_the_lowest_of_these_kj_per_mol": 0.0}
{"isomer": "c1cnc2cc3cccc(SCc4c[nH]nn4)c3cc2c1", "enthalpy_above_the_lowest_of_these_kj_per_mol": 57.2}

### C9H12O (±0.8 kJ/mol)

{"isomer": "C#CC/C=C/OCC(=C)C", "enthalpy_above_the_lowest_of_these_kj_per_mol": 0.0}
{"isomer": "C#CC/C=C\\OCC(=C)C", "enthalpy_above_the_lowest_of_these_kj_per_mol": 0.1}

### C13H24F3NO2 (±1.2 kJ/mol)

{"isomer": "CCO[C@@]1(C)COCC[C@@H](N(C)C)C[C@H]1C(F)(F)F", "enthalpy_above_the_lowest_of_these_kj_per_mol": 4.2}
{"isomer": "CCO[C@@]1(C)COCC[C@H](N(C)C)C[C@H]1C(F)(F)F", "enthalpy_above_the_lowest_of_these_kj_per_mol": 4.2}
{"isomer": "CCO[C@@]1(C)COCC[C@@H](N(C)C)C[C@@H]1C(F)(F)F", "enthalpy_above_the_lowest_of_these_kj_per_mol": 9.3}
{"isomer": "CCO[C@@]1(C)COCC[C@H](N(C)C)C[C@@H]1C(F)(F)F", "enthalpy_above_the_lowest_of_these_kj_per_mol": 0.0}

### C7H12N2O (±1.9 kJ/mol)

{"isomer": "C#CC[C@@H](N)C(=O)NCC", "enthalpy_above_the_lowest_of_these_kj_per_mol": 97.6}
{"isomer": "C=CCNC(=O)NC(=C)C", "enthalpy_above_the_lowest_of_these_kj_per_mol": 26.5}
{"isomer": "C=CCNC(=O)[C@@H](N)C=C", "enthalpy_above_the_lowest_of_these_kj_per_mol": 67.7}
{"isomer": "C#CCNC(=O)[C@@H](N)CC", "enthalpy_above_the_lowest_of_these_kj_per_mol": 114.9}
{"isomer": "C#C[C@@H](N)C(=O)NCCC", "enthalpy_above_the_lowest_of_these_kj_per_mol": 118.6}
{"isomer": "C=CN1CC[C@@H](C(N)=O)C1", "enthalpy_above_the_lowest_of_these_kj_per_mol": 0.0}

### C7H7FO (±0.8 kJ/mol)

{"isomer": "C/C(F)=C/c1ccco1", "enthalpy_above_the_lowest_of_these_kj_per_mol": 0.0}
{"isomer": "C/C(F)=C\\c1ccco1", "enthalpy_above_the_lowest_of_these_kj_per_mol": 7.8}

### C10H12N4O5S2 (±4 kJ/mol)

{"isomer": "NS(=O)(=O)c1ccnnc1Oc1nsc(CO)c1CCO", "enthalpy_above_the_lowest_of_these_kj_per_mol": 112.9}
{"isomer": "C#C[C@@H](CN)S(=O)(=O)c1nc(SC(=O)OC)n(C(C)=O)n1", "enthalpy_above_the_lowest_of_these_kj_per_mol": 209.9}
{"isomer": "NS(=O)(=O)[C@@H]1SC[C@H](C(=O)Cc2nccnn2)[C@H]1C(=O)O", "enthalpy_above_the_lowest_of_these_kj_per_mol": 0.0}

### C13H14F3NS (±1.2 kJ/mol)

{"isomer": "C=C[C@@H](N/C=C\\c1ccc(C(F)(F)F)cc1)SC", "enthalpy_above_the_lowest_of_these_kj_per_mol": 0.0}
{"isomer": "C=C[C@@H](N/C=C/c1ccc(C(F)(F)F)cc1)SC", "enthalpy_above_the_lowest_of_these_kj_per_mol": 0.3}